**Conformers (calculated, isolated molecules, atoms numbered as in the SMILES, hydrogens last, ±0.4 kJ/mol)**

**C=C[C@@H](O)C[C@H](C=C)[Si](C)(C)C**

conformer	shape	relative energy (kJ/mol)
1	C1-C2-C3-O4 -9°; C2-C3-O4-H17 -62°; C2-C3-C5-C6 172°; C3-C5-C6-C7 -67°; C5-C6-C7-C8 130°	0.0
2	C1-C2-C3-O4 0°; C2-C3-O4-H17 86°; C2-C3-C5-C6 -58°; C3-C5-C6-C7 -75°; C5-C6-C7-C8 -27°	4.7
3	C1-C2-C3-O4 -148°; C2-C3-O4-H17 72°; C2-C3-C5-C6 -64°; C3-C5-C6-C7 -70°; C5-C6-C7-C8 133°	5.3
4	C1-C2-C3-O4 -126°; C2-C3-O4-H17 54°; C2-C3-C5-C6 176°; C3-C5-C6-C7 -68°; C5-C6-C7-C8 128°	5.7
5	C1-C2-C3-O4 119°; C2-C3-O4-H17 59°; C2-C3-C5-C6 175°; C3-C5-C6-C7 -69°; C5-C6-C7-C8 128°	7.1

**C[S@@](=O)[C@H](CC1CC1)C(=O)O**

conformer	shape	relative energy (kJ/mol)
1	C1-S2-C4-C5 72°; S2-C4-C5-C6 59°; C4-C5-C6-C7 148°; S2-C4-C9-O10 137°; C4-C9-O11-H23 10°; hydrogen bond O11-H···O3 1.71 Å	0.0
2	C1-S2-C4-C5 73°; S2-C4-C5-C6 55°; C4-C5-C6-C7 -93°; S2-C4-C9-O10 136°; C4-C9-O11-H23 11°; hydrogen bond O11-H···O3 1.69 Å	1.2
3	C1-S2-C4-C5 84°; S2-C4-C5-C6 -48°; C4-C5-C6-C7 -81°; S2-C4-C9-O10 138°; C4-C9-O11-H23 7°; hydrogen bond O11-H···O3 1.74 Å	6.1
4	C1-S2-C4-C5 71°; S2-C4-C5-C6 142°; C4-C5-C6-C7 -45°; S2-C4-C9-O10 133°; C4-C9-O11-H23 14°; hydrogen bond O11-H···O3 1.72 Å	7.8
5	C1-S2-C4-C5 -162°; S2-C4-C5-C6 -66°; C4-C5-C6-C7 158°; S2-C4-C9-O10 -3°; C4-C9-O11-H23 180°	9.7

**Cc1ccc(N[C@@H](C(=O)O)[S@@](C)=O)cc1**

conformer	shape	relative energy (kJ/mol)
1	C4-C5-N6-C7 24°; C5-N6-C7-C8 125°; N6-C7-C8-O9 -8°; C7-C8-O10-H23 -13°; N6-C7-S11-C12 67°; hydrogen bond N6-H···O9 2.16 Å; hydrogen bond O10-H···O13 1.77 Å	0.0
2	C4-C5-N6-C7 -35°; C5-N6-C7-C8 97°; N6-C7-C8-O9 -173°; C7-C8-O10-H23 -3°; N6-C7-S11-C12 -81°; hydrogen bond N6-H···O13 2.00 Å	3.2
3	C4-C5-N6-C7 -140°; C5-N6-C7-C8 132°; N6-C7-C8-O9 10°; C7-C8-O10-H23 -178°; N6-C7-S11-C12 -50°; hydrogen bond N6-H···O9 2.20 Å	8.8
4	C4-C5-N6-C7 -19°; C5-N6-C7-C8 82°; N6-C7-C8-O9 12°; C7-C8-O10-H23 -178°; N6-C7-S11-C12 -73°; hydrogen bond N6-H···O13 2.07 Å	15.2
5	C4-C5-N6-C7 157°; C5-N6-C7-C8 174°; N6-C7-C8-O9 -158°; C7-C8-O10-H23 175°; N6-C7-S11-C12 174°	15.6

**Cc1ccc(N[C@@H](C(=O)O)[S@](C)=O)cc1**

conformer	shape	relative energy (kJ/mol)
1	C4-C5-N6-C7 27°; C5-N6-C7-C8 144°; N6-C7-C8-O9 -10°; C7-C8-O10-H23 -13°; N6-C7-S11-C12 -68°; hydrogen bond N6-H···O9 2.12 Å; hydrogen bond O10-H···O13 1.70 Å	0.0
2	C4-C5-N6-C7 25°; C5-N6-C7-C8 146°; N6-C7-C8-O9 -10°; C7-C8-O10-H23 -13°; N6-C7-S11-C12 -68°; hydrogen bond N6-H···O9 2.12 Å; hydrogen bond O10-H···O13 1.70 Å	0.2
3	C4-C5-N6-C7 -30°; C5-N6-C7-C8 92°; N6-C7-C8-O9 -168°; C7-C8-O10-H23 -3°; N6-C7-S11-C12 151°; hydrogen bond N6-H···O13 2.11 Å	17.8
4	C4-C5-N6-C7 28°; C5-N6-C7-C8 142°; N6-C7-C8-O9 15°; C7-C8-O10-H23 -177°; N6-C7-S11-C12 -71°	24.0
5	C4-C5-N6-C7 -161°; C5-N6-C7-C8 64°; N6-C7-C8-O9 19°; C7-C8-O10-H23 -177°; N6-C7-S11-C12 71°; hydrogen bond N6-H···O13 2.26 Å	27.1